Enthalpies of homolysis of CCNS(=O)(=O)c1cccc(Cl)c1 (calculated, gas phase, 298.15 K, ±2 kJ/mol)

| bond | radicals formed | enthalpy of homolysis (kJ/mol) |
| --- | --- | --- |
| N-S | CC[NH] + O=[S](=O)c1cccc(Cl)c1 | 313.5 |
| C-S | CCN[S](=O)=O + Clc1c[c]ccc1 | 351.6 |
| C-C | methyl radical ([CH3]) + [CH2]NS(=O)(=O)c1cccc(Cl)c1 | 359.4 |
| C-N | ethyl radical ([CH2]C) + [NH]S(=O)(=O)c1cccc(Cl)c1 | 376.3 |
| C-H | C[CH]NS(=O)(=O)c1cccc(Cl)c1 + hydrogen atom ([H]) | 395.2 |
| C-Cl | CCNS(=O)(=O)c1c[c]ccc1 + chlorine atom ([Cl]) | 403.7 |
| N-H | CC[N]S(=O)(=O)c1cccc(Cl)c1 + hydrogen atom ([H]) | 422.9 |
| C-H | [CH2]CNS(=O)(=O)c1cccc(Cl)c1 + hydrogen atom ([H]) | 427.9 |
| C-H | CCNS(=O)(=O)c1c[c]cc(Cl)c1 + hydrogen atom ([H]) | 474.1 |
| C-H | CCNS(=O)(=O)c1cc[c]c(Cl)c1 + hydrogen atom ([H]) | 480.6 |
| C-H | CCNS(=O)(=O)c1[c]ccc(Cl)c1 + hydrogen atom ([H]) | 481.3 |
| C-H | CCNS(=O)(=O)c1[c]c(Cl)ccc1 + hydrogen atom ([H]) | 485.1 |